Bond dissociation enthalpies, calculated (gas phase, 298.15 K, machine-learned potential, ±2 kJ/mol)

CS(=O)(=O)c1ccc2nc(CO)[nH]c2c1

| bond | radicals formed | bond dissociation enthalpy (kJ/mol) |
| --- | --- | --- |
| C-S | [CH3] + O=[S](=O)c1ccc2nc(CO)[nH]c2c1 | 299.4 |
| C-O | [CH2]c1nc2ccc(S(C)(=O)=O)cc2[nH]1 + [OH] | 346.9 |
| C-H | CS(=O)(=O)c1ccc2nc([CH]O)[nH]c2c1 + [H] | 351.9 |
| C-S | C[S](=O)=O + OCc1nc2cc[c]cc2[nH]1 | 354.9 |
| N-H | CS(=O)(=O)c1ccc2c(c1)[N]C(CO)=N2 + [H] | 423.5 |
| C-H | [CH2]S(=O)(=O)c1ccc2nc(CO)[nH]c2c1 + [H] | 435.4 |
| O-H | CS(=O)(=O)c1ccc2nc(C[O])[nH]c2c1 + [H] | 441.6 |
| C-C | CS(=O)(=O)c1ccc2n[c][nH]c2c1 + [CH2]O | 446.0 |
| C-H | CS(=O)(=O)c1[c]cc2nc(CO)[nH]c2c1 + [H] | 479.3 |
| C-H | CS(=O)(=O)c1c[c]c2nc(CO)[nH]c2c1 + [H] | 481.0 |
| C-H | CS(=O)(=O)c1[c]c2[nH]c(CO)nc2cc1 + [H] | 482.9 |

CS(=O)(=O)c1ccc2nc(F)[nH]c2c1

| bond | radicals formed | bond dissociation enthalpy (kJ/mol) |
| --- | --- | --- |
| C-S | [CH3] + O=[S](=O)c1ccc2nc(F)[nH]c2c1 | 300.7 |
| C-S | C[S](=O)=O + Fc1nc2cc[c]cc2[nH]1 | 352.1 |
| N-H | CS(=O)(=O)c1ccc2c(c1)[N]C(F)=N2 + [H] | 413.4 |
| C-H | [CH2]S(=O)(=O)c1ccc2nc(F)[nH]c2c1 + [H] | 435.9 |
| C-H | CS(=O)(=O)c1[c]cc2nc(F)[nH]c2c1 + [H] | 480.0 |
| C-H | CS(=O)(=O)c1c[c]c2nc(F)[nH]c2c1 + [H] | 482.9 |
| C-H | CS(=O)(=O)c1[c]c2[nH]c(F)nc2cc1 + [H] | 484.7 |
| C-F | CS(=O)(=O)c1ccc2n[c][nH]c2c1 + [F] | 544.0 |

CS(=O)(=O)c1ccc2nc(N)[nH]c2c1

| bond | radicals formed | bond dissociation enthalpy (kJ/mol) |
| --- | --- | --- |
| C-S | [CH3] + Nc1nc2ccc([S](=O)=O)cc2[nH]1 | 298.9 |
| C-S | C[S](=O)=O + Nc1nc2cc[c]cc2[nH]1 | 357.6 |
| N-H | CS(=O)(=O)c1ccc2c(c1)[N]C(N)=N2 + [H] | 375.2 |
| N-H | CS(=O)(=O)c1ccc2nc([NH])[nH]c2c1 + [H] | 375.4 |
| C-H | [CH2]S(=O)(=O)c1ccc2nc(N)[nH]c2c1 + [H] | 435.2 |
| C-N | CS(=O)(=O)c1ccc2n[c][nH]c2c1 + [NH2] | 473.0 |
| C-H | CS(=O)(=O)c1[c]cc2nc(N)[nH]c2c1 + [H] | 479.5 |
| C-H | CS(=O)(=O)c1c[c]c2nc(N)[nH]c2c1 + [H] | 481.2 |
| C-H | CS(=O)(=O)c1[c]c2[nH]c(N)nc2cc1 + [H] | 482.8 |

CS(=O)(=O)c1ccc2nc(O)[nH]c2c1

| bond | radicals formed | bond dissociation enthalpy (kJ/mol) |
| --- | --- | --- |
| C-S | [CH3] + O=[S](=O)c1ccc2nc(O)[nH]c2c1 | 299.7 |
| O-H | CS(=O)(=O)c1ccc2nc([O])[nH]c2c1 + [H] | 354.3 |
| C-S | C[S](=O)=O + Oc1nc2cc[c]cc2[nH]1 | 355.4 |
| N-H | CS(=O)(=O)c1ccc2c(c1)[N]C(O)=N2 + [H] | 408.0 |
| C-H | [CH2]S(=O)(=O)c1ccc2nc(O)[nH]c2c1 + [H] | 435.5 |
| C-H | CS(=O)(=O)c1[c]cc2nc(O)[nH]c2c1 + [H] | 479.7 |
| C-H | CS(=O)(=O)c1c[c]c2nc(O)[nH]c2c1 + [H] | 481.7 |
| C-H | CS(=O)(=O)c1[c]c2[nH]c(O)nc2cc1 + [H] | 484.0 |
| C-O | CS(=O)(=O)c1ccc2n[c][nH]c2c1 + [OH] | 509.1 |

CS(=O)(=O)c1ccc2nc([N+](=O)[O-])[nH]c2c1

| bond | radicals formed | bond dissociation enthalpy (kJ/mol) |
| --- | --- | --- |
| C-N | CS(=O)(=O)c1ccc2n[c][nH]c2c1 + O=[N+][O-] | 295.0 |
| C-S | [CH3] + O=[N+]([O-])c1nc2ccc([S](=O)=O)cc2[nH]1 | 302.2 |
| C-S | C[S](=O)=O + O=[N+]([O-])c1nc2cc[c]cc2[nH]1 | 346.3 |
| C-H | [CH2]S(=O)(=O)c1ccc2nc([N+](=O)[O-])[nH]c2c1 + [H] | 436.4 |
| N-H | CS(=O)(=O)c1ccc2c(c1)[N]C([N+](=O)[O-])=N2 + [H] | 442.6 |
| C-H | CS(=O)(=O)c1[c]cc2nc([N+](=O)[O-])[nH]c2c1 + [H] | 480.6 |
| C-H | CS(=O)(=O)c1c[c]c2nc([N+](=O)[O-])[nH]c2c1 + [H] | 484.5 |
| C-H | CS(=O)(=O)c1[c]c2[nH]c([N+](=O)[O-])nc2cc1 + [H] | 486.4 |

CS(=O)(=O)c1nc2ccc(Br)cc2[nH]1

| bond | radicals formed | bond dissociation enthalpy (kJ/mol) |
| --- | --- | --- |
| C-S | [CH3] + O=[S](=O)c1nc2ccc(Br)cc2[nH]1 | 312.2 |
| C-Br | CS(=O)(=O)c1nc2cc[c]cc2[nH]1 + [Br] | 342.6 |
| C-S | C[S](=O)=O + Brc1ccc2n[c][nH]c2c1 | 347.4 |
| N-H | CS(=O)(=O)C1=Nc2ccc(Br)cc2[N]1 + [H] | 436.3 |
| C-H | [CH2]S(=O)(=O)c1nc2ccc(Br)cc2[nH]1 + [H] | 438.6 |
| C-H | CS(=O)(=O)c1nc2c[c]c(Br)cc2[nH]1 + [H] | 479.1 |
| C-H | CS(=O)(=O)c1nc2[c]cc(Br)cc2[nH]1 + [H] | 481.6 |
| C-H | CS(=O)(=O)c1nc2ccc(Br)[c]c2[nH]1 + [H] | 482.5 |